## Computed bonds broken and formed (isolated molecules, 298.15 K, bond dissociation enthalpies in kJ/mol, ±3 kJ/mol)

CSc1cc(Cc2ccccc2)on1 + methane, C -> toluene, Cc1ccccc1 + CSc1cc(C)on1: ΔH 9.3 kJ/mol
  broken: C-C in CSc1cc(Cc2ccccc2)on1 380.8, C-H in methane, C 438.0
  formed: C-C in toluene, Cc1ccccc1 431.1, C-H in CSc1cc(C)on1 378.4